Bond dissociation enthalpy by substituent, computed (gas phase, 298.15 K, from a machine-learned potential, ±0.02 eV)

{"substituent": "H", "molecule": "CN(C)CNC(=O)c1ccccc1", "product": "CN(C)CN[C]=O + [c]1ccccc1", "bond_dissociation_enthalpy_ev": 4.356}
{"substituent": "amino", "molecule": "CN(C)C(N)NC(=O)c1ccccc1", "product": "CN(C)C(N)N[C]=O + [c]1ccccc1", "bond_dissociation_enthalpy_ev": 4.356}
{"substituent": "ethyl", "molecule": "CCC(NC(=O)c1ccccc1)N(C)C", "product": "CCC(N[C]=O)N(C)C + [c]1ccccc1", "bond_dissociation_enthalpy_ev": 4.360}
{"substituent": "cyclopropyl", "molecule": "CN(C)C(NC(=O)c1ccccc1)C1CC1", "product": "CN(C)C(N[C]=O)C1CC1 + [c]1ccccc1", "bond_dissociation_enthalpy_ev": 4.364}
{"substituent": "tert-butyl", "molecule": "CN(C)C(NC(=O)c1ccccc1)C(C)(C)C", "product": "CN(C)C(N[C]=O)C(C)(C)C + [c]1ccccc1", "bond_dissociation_enthalpy_ev": 4.375}
{"substituent": "ethynyl", "molecule": "C#CC(NC(=O)c1ccccc1)N(C)C", "product": "C#CC(N[C]=O)N(C)C + [c]1ccccc1", "bond_dissociation_enthalpy_ev": 4.381}
{"substituent": "methoxy", "molecule": "COC(NC(=O)c1ccccc1)N(C)C", "product": "COC(N[C]=O)N(C)C + [c]1ccccc1", "bond_dissociation_enthalpy_ev": 4.382}
{"substituent": "hydroxymethyl", "molecule": "CN(C)C(CO)NC(=O)c1ccccc1", "product": "CN(C)C(CO)N[C]=O + [c]1ccccc1", "bond_dissociation_enthalpy_ev": 4.384}
{"substituent": "acetoxy", "molecule": "CC(=O)OC(NC(=O)c1ccccc1)N(C)C", "product": "CC(=O)OC(N[C]=O)N(C)C + [c]1ccccc1", "bond_dissociation_enthalpy_ev": 4.410}
{"substituent": "chloro", "molecule": "CN(C)C(Cl)NC(=O)c1ccccc1", "product": "CN(C)C(Cl)N[C]=O + [c]1ccccc1", "bond_dissociation_enthalpy_ev": 4.413}
{"substituent": "trifluoromethyl", "molecule": "CN(C)C(NC(=O)c1ccccc1)C(F)(F)F", "product": "CN(C)C(N[C]=O)C(F)(F)F + [c]1ccccc1", "bond_dissociation_enthalpy_ev": 4.417}
{"substituent": "acetyl", "molecule": "CC(=O)C(NC(=O)c1ccccc1)N(C)C", "product": "CC(=O)C(N[C]=O)N(C)C + [c]1ccccc1", "bond_dissociation_enthalpy_ev": 4.417}
{"substituent": "formyl", "molecule": "CN(C)C(C=O)NC(=O)c1ccccc1", "product": "CN(C)C(C=O)N[C]=O + [c]1ccccc1", "bond_dissociation_enthalpy_ev": 4.422}
{"substituent": "cyano", "molecule": "CN(C)C(C#N)NC(=O)c1ccccc1", "product": "CN(C)C(C#N)N[C]=O + [c]1ccccc1", "bond_dissociation_enthalpy_ev": 4.424}
{"substituent": "acetamido", "molecule": "CC(=O)NC(NC(=O)c1ccccc1)N(C)C", "product": "CC(=O)NC(N[C]=O)N(C)C + [c]1ccccc1", "bond_dissociation_enthalpy_ev": 4.435}
{"substituent": "methylsulfonyl", "molecule": "CN(C)C(NC(=O)c1ccccc1)S(C)(=O)=O", "product": "CN(C)C(N[C]=O)S(C)(=O)=O + [c]1ccccc1", "bond_dissociation_enthalpy_ev": 4.444}
{"substituent": "carboxy", "molecule": "CN(C)C(NC(=O)c1ccccc1)C(=O)O", "product": "CN(C)C(N[C]=O)C(=O)O + [c]1ccccc1", "bond_dissociation_enthalpy_ev": 4.453}
{"substituent": "hydroxy", "molecule": "CN(C)C(O)NC(=O)c1ccccc1", "product": "CN(C)C(O)N[C]=O + [c]1ccccc1", "bond_dissociation_enthalpy_ev": 4.455}
{"substituent": "methoxycarbonyl", "molecule": "COC(=O)C(NC(=O)c1ccccc1)N(C)C", "product": "COC(=O)C(N[C]=O)N(C)C + [c]1ccccc1", "bond_dissociation_enthalpy_ev": 4.463}
{"substituent": "nitro", "molecule": "CN(C)C(NC(=O)c1ccccc1)[N+](=O)[O-]", "product": "CN(C)C(N[C]=O)[N+](=O)[O-] + [c]1ccccc1", "bond_dissociation_enthalpy_ev": 4.475}

{"substituent": "ethynyl", "molecule": "C#CCC(=O)OCS", "product": "C#C[CH2] + O=[C]OCS", "bond_dissociation_enthalpy_ev": 3.492}
{"substituent": "4-methylphenyl", "molecule": "Cc1ccc(CC(=O)OCS)cc1", "product": "[CH2]c1ccc(C)cc1 + O=[C]OCS", "bond_dissociation_enthalpy_ev": 3.531}
{"substituent": "phenyl", "molecule": "O=C(Cc1ccccc1)OCS", "product": "O=[C]OCS + [CH2]c1ccccc1", "bond_dissociation_enthalpy_ev": 3.535}
{"substituent": "cyano", "molecule": "N#CCC(=O)OCS", "product": "[CH2]C#N + O=[C]OCS", "bond_dissociation_enthalpy_ev": 3.605}
{"substituent": "formyl", "molecule": "O=CCC(=O)OCS", "product": "[CH2]C=O + O=[C]OCS", "bond_dissociation_enthalpy_ev": 3.691}
{"substituent": "mercapto", "molecule": "O=C(CS)OCS", "product": "O=[C]OCS + [CH2]S", "bond_dissociation_enthalpy_ev": 3.734}
{"substituent": "peroxycarboxy", "molecule": "O=C(CC(=O)OCS)OO", "product": "[CH2]C(=O)OO + O=[C]OCS", "bond_dissociation_enthalpy_ev": 3.769}
{"substituent": "acetyl", "molecule": "CC(=O)CC(=O)OCS", "product": "[CH2]C(C)=O + O=[C]OCS", "bond_dissociation_enthalpy_ev": 3.776}
{"substituent": "acetamido", "molecule": "CC(=O)NCC(=O)OCS", "product": "[CH2]NC(C)=O + O=[C]OCS", "bond_dissociation_enthalpy_ev": 3.782}
{"substituent": "bromo", "molecule": "O=C(CBr)OCS", "product": "O=[C]OCS + [CH2]Br", "bond_dissociation_enthalpy_ev": 3.892}
{"substituent": "carbamoyl", "molecule": "NC(=O)CC(=O)OCS", "product": "[CH2]C(N)=O + O=[C]OCS", "bond_dissociation_enthalpy_ev": 3.958}
{"substituent": "cyclopropyl", "molecule": "O=C(CC1CC1)OCS", "product": "O=[C]OCS + [CH2]C1CC1", "bond_dissociation_enthalpy_ev": 3.966}
{"substituent": "trifluoromethyl", "molecule": "O=C(CC(F)(F)F)OCS", "product": "O=[C]OCS + [CH2]C(F)(F)F", "bond_dissociation_enthalpy_ev": 4.034}
{"substituent": "methylsulfonyl", "molecule": "CS(=O)(=O)CC(=O)OCS", "product": "[CH2]S(C)(=O)=O + O=[C]OCS", "bond_dissociation_enthalpy_ev": 4.091}
{"substituent": "isopropyl", "molecule": "CC(C)CC(=O)OCS", "product": "[CH2]C(C)C + O=[C]OCS", "bond_dissociation_enthalpy_ev": 4.119}
{"substituent": "tert-butyl", "molecule": "CC(C)(C)CC(=O)OCS", "product": "[CH2]C(C)(C)C + O=[C]OCS", "bond_dissociation_enthalpy_ev": 4.120}
{"substituent": "propargyl", "molecule": "C#CCCC(=O)OCS", "product": "C#CC[CH2] + O=[C]OCS", "bond_dissociation_enthalpy_ev": 4.129}
{"substituent": "H", "molecule": "CC(=O)OCS", "product": "[CH3] + O=[C]OCS", "bond_dissociation_enthalpy_ev": 4.131}
{"substituent": "aminomethyl", "molecule": "NCCC(=O)OCS", "product": "[CH2]CN + O=[C]OCS", "bond_dissociation_enthalpy_ev": 4.172}
{"substituent": "trimethylsilyl", "molecule": "C[Si](C)(C)CC(=O)OCS", "product": "[CH2][Si](C)(C)C + O=[C]OCS", "bond_dissociation_enthalpy_ev": 4.175}